# Calculated conformers (gas phase, atoms numbered as in the SMILES, hydrogens last, ±0.1 kcal/mol)

## CC(=O)[C@H]1CC[C@H]2OCS[C@@H]2N1

conformer: shape | relative energy (kcal/mol)
1: C1-C2-C4-C5 43°; C2 on C4 axial; O8 on C7 equatorial; S10 on C11 equatorial | 0.00
2: C1-C2-C4-C5 -167°; C2 on C4 axial; O8 on C7 equatorial; S10 on C11 equatorial | 0.75
3: C1-C2-C4-C5 81°; hydrogen bond N12-H···O3 2.14 Å | 3.32

## CC(=O)[C@H]1CC[C@@H]2OCS[C@H]2N1

1: C1-C2-C4-C5 89°; C2 on C4 equatorial; O8 on C7 equatorial; S10 on C11 equatorial | 0.00
2: C1-C2-C4-C5 -173°; C2 on C4 equatorial; O8 on C7 equatorial; S10 on C11 equatorial | 0.31
3: C1-C2-C4-C5 -93°; C2 on C4 equatorial; O8 on C7 equatorial; S10 on C11 equatorial | 1.01
4: C1-C2-C4-C5 -60°; C2 on C4 equatorial; O8 on C7 equatorial; S10 on C11 equatorial | 1.55
5: C1-C2-C4-C5 58°; hydrogen bond N12-H···O3 2.19 Å | 4.20

## CC(=O)[C@H]1CC[C@@H]2OCS[C@@H]2N1

1: C1-C2-C4-C5 47° | 0.00
2: C1-C2-C4-C5 51°; C2 on C4 axial; O8 on C7 axial; S10 on C11 equatorial | 1.63
3: C1-C2-C4-C5 164° | 2.77
4: C1-C2-C4-C5 -169°; C2 on C4 axial; O8 on C7 axial; S10 on C11 equatorial | 2.93

## NC[C@H]1C[C@H]2CNO[C@]2(OC(F)(F)F)C1

1: H16-N1-C2-C3 -69°; N1-C2-C3-C4 62°; O8-C9-O10-C11 -44°; C9-O10-C11-F12 -41° | 0.00
2: H16-N1-C2-C3 178°; N1-C2-C3-C4 -74°; O8-C9-O10-C11 -47°; C9-O10-C11-F12 83° | 0.64
3: H16-N1-C2-C3 70°; N1-C2-C3-C4 60°; O8-C9-O10-C11 -75°; C9-O10-C11-F12 28° | 1.15
4: H16-N1-C2-C3 71°; N1-C2-C3-C4 172°; O8-C9-O10-C11 -43°; C9-O10-C11-F12 -159° | 1.52
5: H16-N1-C2-C3 -55°; N1-C2-C3-C4 174°; O8-C9-O10-C11 -43°; C9-O10-C11-F12 -40° | 1.72

## NC[C@H]1C[C@@H]2CNO[C@]2(OC(F)(F)F)C1

1: H16-N1-C2-C3 69°; N1-C2-C3-C4 62°; O8-C9-O10-C11 -47°; C9-O10-C11-F12 -42° | 0.00
2: H16-N1-C2-C3 82°; N1-C2-C3-C4 -58°; O8-C9-O10-C11 -48°; C9-O10-C11-F12 -161° | 0.33
3: H16-N1-C2-C3 -59°; N1-C2-C3-C4 63°; O8-C9-O10-C11 -47°; C9-O10-C11-F12 -162° | 0.41
4: H16-N1-C2-C3 -62°; N1-C2-C3-C4 -62°; O8-C9-O10-C11 -47°; C9-O10-C11-F12 -161° | 0.90
5: H16-N1-C2-C3 70°; N1-C2-C3-C4 61°; O8-C9-O10-C11 -44°; C9-O10-C11-F12 82° | 4.16

## NC[C@H]1C[C@@H]2CNO[C@@]2(OC(F)(F)F)C1

1: H16-N1-C2-C3 -81°; N1-C2-C3-C4 -57°; O8-C9-O10-C11 43°; C9-O10-C11-F12 42° | 0.00
2: H16-N1-C2-C3 -176°; N1-C2-C3-C4 65°; O8-C9-O10-C11 43°; C9-O10-C11-F12 162° | 0.03
3: H16-N1-C2-C3 -66°; N1-C2-C3-C4 -177°; O8-C9-O10-C11 43°; C9-O10-C11-F12 -81° | 0.19
4: H16-N1-C2-C3 -164°; N1-C2-C3-C4 -57°; O8-C9-O10-C11 82°; C9-O10-C11-F12 -35° | 0.56
5: H16-N1-C2-C3 59°; N1-C2-C3-C4 68°; O8-C9-O10-C11 43°; C9-O10-C11-F12 162° | 0.60